Computed electron affinities of radicals (gas phase, 298.15 K, ±0.5 kcal/mol)

| radical | anion | electron affinity (kcal/mol) |
| --- | --- | --- |
| C=CC=C(C(=O)[CH]O)c1ccc([N+](=O)[O-])cc1 | C=CC=C(C(=O)[CH-]O)c1ccc([N+](=O)[O-])cc1 | 52.4 |
| C=CC=C(C(=O)C[O])c1ccc([N+](=O)[O-])cc1 | C=CC=C(C(=O)C[O-])c1ccc([N+](=O)[O-])cc1 | 68.7 |
| [CH2]C(=O)OC(CCl)CC1CC1 | [CH2-]C(=O)OC(CCl)CC1CC1 | 48.1 |
| CN(C)C12CC[C](S(=O)(=O)c3nnco3)CCCC1COCO2 | CN(C)C12CC[C-](S(=O)(=O)c3nnco3)CCCC1COCO2 | 49.9 |
| CCOc1cc(C([NH])=O)c(S(C)(=O)=O)cc1F | CCOc1cc(C([NH-])=O)c(S(C)(=O)=O)cc1F | 81.3 |
| [CH2]S(=O)(=O)c1cc(F)c(OCC)cc1C(N)=O | [CH2-]S(=O)(=O)c1cc(F)c(OCC)cc1C(N)=O | 65.7 |
| COOc1ncccc1C([NH])=O | COOc1ncccc1C([NH-])=O | 74.2 |
| [O]C=Cc1ccco1 | [O-]C=Cc1ccco1 | 44.8 |
| [CH2]C(=O)C1CCC(O)C1 | [CH2-]C(=O)C1CCC(O)C1 | 56.0 |
| CC(=O)[C]1CCC(O)C1 | CC(=O)[C-]1CCC(O)C1 | 37.9 |
| CC(=O)C1CCC([O])C1 | CC(=O)C1CCC([O-])C1 | 52.2 |
| CC(C)[C]1C(=O)OCC1C1CC1 | CC(C)[C-]1C(=O)OCC1C1CC1 | 40.2 |
| [NH]Cc1cccc(C=Nc2ccccc2)c1 | [NH-]Cc1cccc(C=Nc2ccccc2)c1 | 29.6 |
| B[CH]C(=O)O | B[CH-]C(=O)O | 73.8 |
| BCC([O])=O | BCC(=O)[O-] | 81.0 |